Distorted molecules: calculated positions (Å) and forces (eV/Å, ±0.009); atoms in the order of the SMILES, hydrogens last

**FC/C=C\c1cccc(CF)c1**

Energy above the relaxed shape: 1.05 eV

22
positions, forces
F 1.97 -2.34 1.08 0.24 -1.36 -0.20
C 1.50 -1.47 2.05 1.40 2.61 -2.29
C 0.09 -1.62 2.30 -2.94 -0.76 1.28
C -0.99 -0.99 1.72 2.96 -1.06 0.07
C -0.89 -0.09 0.58 -0.17 0.64 -0.97
C -1.79 0.98 0.50 0.57 -0.59 0.06
C -1.67 1.85 -0.61 -5.77 2.10 3.81
C -0.82 1.71 -1.56 4.79 -0.54 -4.32
C 0.14 0.63 -1.52 -1.20 1.96 -2.03
C 1.15 0.50 -2.64 -0.38 2.98 1.81
F 2.28 1.30 -2.19 -1.01 -0.96 -1.06
C 0.04 -0.25 -0.52 0.20 -1.86 2.44
H 1.70 -0.50 1.52 -0.13 -0.12 1.03
H 2.12 -1.55 2.93 0.06 -0.19 0.28
H -0.07 -2.33 3.13 -0.52 0.55 -0.57
H -1.97 -1.19 2.10 -0.63 -0.10 0.34
H -2.54 1.08 1.29 0.42 0.21 -0.66
H -2.46 2.67 -0.67 1.31 -1.03 0.13
H -0.73 2.44 -2.40 -0.27 -0.67 0.71
H 1.45 -0.47 -2.79 1.18 -2.51 -0.03
H 0.78 0.85 -3.59 0.13 0.59 0.02
H 0.72 -1.10 -0.52 -0.23 0.11 0.17

**N/C=C(\CC(=O)O)C1CC1**

Energy above the relaxed shape: 2.75 eV

21
positions, forces
N -2.03 1.64 0.21 -0.47 1.02 0.93
C -1.48 0.44 0.37 2.67 -4.09 0.59
C -0.17 0.04 0.14 -1.73 4.95 -0.80
C 0.74 1.21 -0.38 2.57 -9.55 -5.24
C 0.52 1.40 -1.86 -3.58 1.20 -4.01
O -0.42 2.18 -2.31 4.61 -3.53 1.74
O 1.26 0.49 -2.81 0.43 1.34 7.74
C 0.46 -1.20 0.36 -1.23 -1.74 3.27
C -0.08 -2.07 1.56 -0.22 0.04 -0.78
C 1.31 -1.47 1.57 -3.96 1.30 -0.54
H -3.01 1.65 0.23 -1.79 -0.31 0.63
H -1.82 2.16 -0.57 1.49 1.26 -1.95
H -2.08 -0.35 0.82 -0.20 0.43 -0.13
H 1.79 0.92 -0.23 -0.16 -0.08 0.03
H 0.61 2.01 0.04 -1.92 8.62 4.52
H 0.92 0.65 -3.62 -2.19 1.20 -4.58
H 0.68 -1.79 -0.46 0.56 -1.14 -1.87
H -0.08 -3.12 1.29 -0.36 -0.05 0.28
H -0.92 -1.73 2.23 1.50 -0.28 -1.03
H 2.09 -2.07 1.44 3.26 -2.42 -0.24
H 1.35 -0.69 2.22 0.70 1.82 1.43

**[O-][N+]#CC1CC1**

Energy above the relaxed shape: 3.77 eV

11
positions, forces
O 3.01 -1.60 1.17 -1.21 0.24 -0.55
N 1.92 -1.03 0.99 12.28 -7.01 1.32
C 1.02 -0.45 0.97 -13.56 8.86 -1.17
C -0.28 0.44 0.64 9.27 -11.99 -14.05
C -1.19 -0.39 -0.40 -1.60 4.70 2.62
C -0.36 0.81 -0.80 -7.06 4.08 2.80
H -0.60 0.82 1.33 -6.24 7.76 12.82
H -0.89 -1.30 -0.72 1.15 -2.95 -0.70
H -2.28 -0.28 -0.15 1.25 -0.08 -0.67
H 0.30 0.69 -1.53 3.10 -0.22 -2.33
H -1.12 1.90 -0.89 2.62 -3.39 -0.10

**O=C1OC[C@H](Cl)[C@H]1c1ccc(F)cc1**

Energy above the relaxed shape: 2.19 eV

22
positions, forces
O -2.12 0.57 -1.84 0.90 -0.25 7.61
C -2.03 0.52 -0.41 -0.88 0.65 -16.25
O -3.13 0.29 0.14 -1.49 -0.36 3.06
C -2.77 0.35 1.52 -0.70 -0.28 1.77
C -1.28 0.04 1.53 0.49 -0.07 1.15
Cl -0.48 0.65 2.99 -0.06 -0.05 0.09
C -0.81 0.71 0.24 1.92 0.34 2.69
C 0.47 0.17 -0.33 -0.05 -0.16 -0.29
C 1.67 0.83 -0.07 -0.14 0.03 0.06
C 2.88 0.31 -0.53 0.00 -0.02 -0.01
C 2.85 -0.86 -1.26 0.03 0.00 -0.01
F 4.01 -1.36 -1.72 -0.02 0.02 0.02
C 1.68 -1.53 -1.55 -0.03 0.07 0.07
C 0.48 -1.01 -1.08 -0.02 -0.07 -0.03
H -3.37 -0.38 2.06 0.02 0.05 0.07
H -2.96 1.35 1.91 -0.03 0.01 -0.03
H -1.10 -1.03 1.49 0.00 -0.02 -0.04
H -0.72 1.78 0.42 0.10 0.06 0.10
H 1.66 1.74 0.51 0.01 0.02 0.00
H 3.81 0.81 -0.33 -0.01 0.01 0.00
H 1.71 -2.44 -2.13 -0.01 -0.03 -0.02
H -0.44 -1.51 -1.32 -0.02 0.06 -0.02